Reaction thermochemistry (calculated, isolated molecules, 298.15 K, machine-learned potential, ±3 kJ/mol):

| reaction | type | ΔH (kJ/mol) | ΔG (kJ/mol) |
| --- | --- | --- | --- |
| COCC1CC1C=CC=O + C=CC=C (1,3-butadiene) = COCC1CC1C1CC=CCC1C=O | Diels-Alder reaction with 1,3-butadiene | -143.6 | -80.8 |
| COCC1CC1C=CC=O + CN (methylamine) = CN=CC=CC1CC1COC + O (water) | imine formation with methylamine | -13.4 | -8.2 |
| COCC1CC1C=CC=O + Cl (hydrogen chloride) = COCC1CC1CC(Cl)C=O | addition of hydrogen chloride to the C=C bond | -38.4 | 7.7 |
| COCC1CC1C=CC=O + O (water) = COCC1CC1C(O)CC=O | addition of water to the C=C bond | -27.4 | 20.6 |
| COCC1CC1C=CN(C)C + O (water) = COCC1CC1CC(O)N(C)C | addition of water to the C=C bond | -36.6 | 11.7 |
| COCC1CC1C=CN(C)C + C (methane) = C=CN(C)C + COCC1CC1C | exchange of groups with methane | 16.7 | 7.7 |
| COCC1CC1C=CN(C)C + C (methane) = CC1CC1C=CN(C)C + COC (dimethyl ether) | exchange of groups with methane | 21.8 | 14.7 |
| COCC1CC1C=CN(C)C + O (water) = COCC1CC1C(O)CN(C)C | addition of water to the C=C bond | -32.5 | 16.0 |
| COCC1CC1C=CP(C)C + O (water) = COCC1CC1CC(O)P(C)C | addition of water to the C=C bond | -22.5 | 27.6 |
| COCC1CC1C=CP(C)C + Br (hydrogen bromide) = COCC1CC1CC(Br)P(C)C | addition of hydrogen bromide to the C=C bond | -62.9 | -15.8 |
| COCC1CC1C=CP(C)C + ClCl (chlorine) = COCC1CC1C=CP(C)CCl + Cl (hydrogen chloride) | chlorination of a saturated carbon | -109.7 | -106.5 |
| COCC1CC1C=CP(C)C + Cl (hydrogen chloride) = COCC1CC1CC(Cl)P(C)C | addition of hydrogen chloride to the C=C bond | -50.6 | -4.3 |
| COCC1CC1C=Cc1ccncc1 + Cl (hydrogen chloride) = COCC1CC1C(Cl)Cc1ccncc1 | addition of hydrogen chloride to the C=C bond | -60.4 | -14.7 |
| COCC1CC1C=Cc1ccncc1 + O (water) = COCC1CC1CC(O)c1ccncc1 | addition of water to the C=C bond | -37.2 | 12.7 |
| COCC1CC1C=Cc1ccncc1 + ClCl (chlorine) = COCC1CC1C=Cc1ccncc1Cl + Cl (hydrogen chloride) | chlorination of the aromatic ring | -116.4 | -116.2 |
| COCC1CC1C=Cc1ccncc1 + C=CC=C (1,3-butadiene) = COCC1CC1C1CC=CCC1c1ccncc1 | Diels-Alder reaction with 1,3-butadiene | -156.8 | -95.3 |
| COc1ccc(C2CC2C=CC(F)(F)F)cc1 + O[N+](=O)[O-] (nitric acid) = COc1ccc(C2CC2C=CC(F)(F)F)c([N+](=O)[O-])c1 + O (water) | nitration of the aromatic ring with nitric acid | -117.9 | -111.1 |
| COc1ccc(C2CC2C=CC(F)(F)F)cc1 + Br (hydrogen bromide) = COc1ccc(C2CC2CC(Br)C(F)(F)F)cc1 | addition of hydrogen bromide to the C=C bond | -58.7 | -11.6 |
| COc1ccc(C2CC2C=CC(F)(F)F)cc1 + [H][H] (hydrogen) = COc1ccc(C2CC2CCC(F)(F)F)cc1 | hydrogenation of the C=C bond | -126.3 | -90.8 |
| COc1ccc(C2CC2C=CC(F)(F)F)cc1 + Cl (hydrogen chloride) = COc1ccc(C2CC2CC(Cl)C(F)(F)F)cc1 | addition of hydrogen chloride to the C=C bond | -50.8 | -4.4 |
| COc1ccc(C2CC2C=CN)cc1 + BrBr (bromine) = COc1ccc(C2CC2C(Br)C(N)Br)cc1 | addition of bromine to the C=C bond | -122.2 | -71.4 |
| COc1ccc(C2CC2C=CN)cc1 + [H][H] (hydrogen) = COc1ccc(C(C)CC=CN)cc1 | opening of the three-membered ring with hydrogen | -144.7 | -109.8 |
| COc1ccc(C2CC2C=CN)cc1 + C=CC=C (1,3-butadiene) = COc1ccc(C2CC2C2CC=CCC2N)cc1 | Diels-Alder reaction with 1,3-butadiene | -152.1 | -87.8 |
| COc1ccc(C2CC2C=CN)cc1 + O (water) = COc1ccc(C2CC2CC(N)O)cc1 | addition of water to the C=C bond | -39.7 | 7.7 |